**Enthalpies of homolysis, computed (isolated molecules, 298.15 K, machine-learned potential, ±0.5 kcal/mol)**

CC(C)CC(=O)C=CCC#N

bond,radicals formed,enthalpy of homolysis (kcal/mol)
C-H,CC(C)CC(=O)C=C[CH]C#N + [H] (hydrogen atom),79.9
C-C,C[CH]C (isopropyl radical) + [CH2]C(=O)C=CCC#N,82.0
C-C,[CH2]C(C)C + N#CCC=C[C]=O,85.1
C-C,[CH3] (methyl radical) + C[CH]CC(=O)C=CCC#N,88.4
C-H,CC(C)[CH]C(=O)C=CCC#N + [H] (hydrogen atom),91.1
C-C,[CH]=CC(=O)CC(C)C + [CH2]C#N,93.7
C-H,C[C](C)CC(=O)C=CCC#N + [H] (hydrogen atom),96.7
C-C,CC(C)C[C]=O + [CH]=CCC#N,97.0
C-H,[CH2]C(C)CC(=O)C=CCC#N + [H] (hydrogen atom),102.0
C-C,[CH2]C=CC(=O)CC(C)C + [C]#N,102.6
C-H,CC(C)CC(=O)C=[C]CC#N + [H] (hydrogen atom),110.5
C-H,CC(C)CC(=O)[C]=CCC#N + [H] (hydrogen atom),111.1

COP(=O)(OC)OCCSC

bond,radicals formed,enthalpy of homolysis (kcal/mol)
C-S,COP(=O)(OC)OCC[S] + [CH3] (methyl radical),73.7
C-S,[CH2]COP(=O)(OC)OC + C[S],74.6
C-O,[CH3] (methyl radical) + COP([O])(=O)OCCSC,80.6
C-C,[CH2]OP(=O)(OC)OC + [CH2]SC,83.1
C-O,COP([O])(=O)OC + [CH2]CSC,91.7
C-H,COP(=O)(OC)OC[CH]SC + [H] (hydrogen atom),92.2
C-H,[CH2]SCCOP(=O)(OC)OC + [H] (hydrogen atom),93.5
C-H,COP(=O)(OC)O[CH]CSC + [H] (hydrogen atom),96.4
C-H,[CH2]OP(=O)(OC)OCCSC + [H] (hydrogen atom),99.9
O-P,C[O] (methoxy radical) + CO[P](=O)OCCSC,110.7
O-P,CO[P](=O)OC + CSCC[O],113.2